**Electron affinities of radicals (calculated, gas phase, 298.15 K, ±0.5 kcal/mol)**

radical: anion | electron affinity (kcal/mol)
C[C](C#N)N(C)C: C[C-](C#N)N(C)C | 20.9
C[C](C#N)P(C)C: C[C-](C#N)P(C)C | 41.1
C[C](C#N)C[N+](=O)[O-]: C[C-](C#N)C[N+](=O)[O-] | 51.7
[CH2]S(=O)(=O)C(C)C#N: [CH2-]S(=O)(=O)C(C)C#N | 65.4
C[C](C#N)S(C)(=O)=O: C[C-](C#N)S(C)(=O)=O | 65.5